## Calculated deprotonation enthalpies (isolated molecules, 298.15 K, machine-learned potential, ±1.9 kJ/mol)

### NCCC=CF

| ion formed | atom | deprotonation enthalpy (kJ/mol) |
| --- | --- | --- |
| [NH-]CCC=CF | N | 1639 |

### NCCC=CON=O

| ion formed | atom | deprotonation enthalpy (kJ/mol) |
| --- | --- | --- |
| [NH-]CCC=CON=O | N | 1632 |

### NCCC=Cc1ccccc1

| ion formed | atom | deprotonation enthalpy (kJ/mol) |
| --- | --- | --- |
| [NH-]CCC=Cc1ccccc1 | N | 1635 |